Conformers of CC(=O)CCOc1ccnnc1, computed (isolated molecules, atoms numbered as in the SMILES, hydrogens last, machine-learned potential, ±0.1 kcal/mol)

conformer: shape | ΔE (kcal/mol)
- 1: C1-C2-C4-C5 180°; C2-C4-C5-O6 -180°; C4-C5-O6-C7 -180°; C5-O6-C7-C8 -1° | 0.00
- 2: C1-C2-C4-C5 -156°; C2-C4-C5-O6 73°; C4-C5-O6-C7 -175°; C5-O6-C7-C8 -1° | 0.29
- 3: C1-C2-C4-C5 -180°; C2-C4-C5-O6 180°; C4-C5-O6-C7 -179°; C5-O6-C7-C8 179° | 0.80
- 4: C1-C2-C4-C5 -173°; C2-C4-C5-O6 180°; C4-C5-O6-C7 80°; C5-O6-C7-C8 3° | 1.28